Computed bonds broken and formed (gas phase, 298.15 K, bond dissociation enthalpies in kcal/mol, from a machine-learned potential, ±0.5 kcal/mol)

CSCC(O)CC1CC1 + C → CCSC + OCCC1CC1: ΔH 8.6 kcal/mol
  broken: C-C in CSCC(O)CC1CC1 80.4, C-H in C 104.7
  formed: C-C in CCSC 81.9, C-H in OCCC1CC1 94.6